# Vibrations of C#Cc1cc2cccc([N+](=O)[O-])c2[nH]1, C10H6N2O2, computed (isolated molecules, harmonic)

Harmonic vibrations (cm^-1): 65, 95, 106, 142, 222, 242, 265, 369, 380, 419, 435, 495, 528, 557, 570, 578, 616, 640, 680, 685, 688, 747, 751, 802, 822, 831, 888, 936, 987, 999, 1009, 1081, 1157, 1175, 1211, 1232, 1322, 1348, 1367, 1387, 1425, 1484, 1526, 1567, 1586, 1623, 1682, 2175, 3194, 3211, 3232, 3267, 3460, 3666
Zero-point energy: 88.5 kcal/mol
Entropy at 298.15 K (vibrations below 60 cm^-1 counted as 60): 430.6 J/(mol K)
Rotational constants (GHz): 1.200, 0.549, 0.376